## Bonds broken and formed (calculated, isolated molecules, 298.15 K, bond dissociation enthalpies in kJ/mol, ±2 kJ/mol)

NCC1CCC(S)CC1 + Cl → NCC1CCC(S)CC1Cl + [H][H]; broken C-H in NCC1CCC(S)CC1 414.1, Cl-H in Cl 431.1; formed C-Cl in NCC1CCC(S)CC1Cl 358.1, H-H in [H][H] 435.4; ΔH 845.2 - 793.5 = 51.7 kJ/mol

NCC1CCCCC1 + C → CCC1CCCCC1 + N; broken C-N in NCC1CCCCC1 357.3, C-H in C 438.0; formed C-C in CCC1CCCCC1 372.5, N-H in N 448.6; ΔH 795.3 - 821.1 = -25.8 kJ/mol

O=C(O)C1CCCCC1 + F → FC1CCCCC1 + O=CO; broken C-C in O=C(O)C1CCCCC1 385.1, F-H in F 570.3; formed C-F in FC1CCCCC1 483.8, C-H in O=CO 411.6; ΔH 955.4 - 895.4 = 60.0 kJ/mol

O=CC1CCCCC1 + Br → O=CBr + C1CCCCC1; broken C-C in O=CC1CCCCC1 347.0, Br-H in Br 364.7; formed C-Br in O=CBr 283.1, C-H in C1CCCCC1 414.1; ΔH 711.7 - 697.2 = 14.5 kJ/mol

OCC1CCC(S)CC1 + [H][H] → S + OCC1CCCCC1; broken S-C in OCC1CCC(S)CC1 314.4, H-H in [H][H] 435.4; formed S-H in S 380.5, C-H in OCC1CCCCC1 414.4; ΔH 749.8 - 794.9 = -45.1 kJ/mol

BrC1CCCO1 + O → OC1CCCO1 + Br; broken C-Br in BrC1CCCO1 291.4, O-H in O 496.4; formed C-O in OC1CCCO1 413.4, Br-H in Br 364.7; ΔH 787.8 - 778.1 = 9.7 kJ/mol